Conformers (calculated, gas phase, atoms numbered as in the SMILES, hydrogens last, ±0.4 kJ/mol):

COc1nncc(/N=C(\B(O)O/C=C/[Si](C)(C)C)c2ncsn2)n1:

conformer: shape | relative energy (kJ/mol)
1: C1-O2-C3-N4 -1°; C6-C7-N8-C9 116°; N8-C9-B10-O11 154°; C9-B10-O11-H29 6°; C9-B10-O12-C13 169°; hydrogen bond O11-H···N20 1.95 Å | 0.0
2: C1-O2-C3-N4 177°; C6-C7-N8-C9 -151°; N8-C9-B10-O11 -118°; C9-B10-O11-H29 -173°; C9-B10-O12-C13 -10° | 6.7
3: C1-O2-C3-N4 0°; C6-C7-N8-C9 -133°; N8-C9-B10-O11 -141°; C9-B10-O11-H29 -8°; C9-B10-O12-C13 -165°; hydrogen bond O11-H···N20 2.05 Å | 7.3
4: C1-O2-C3-N4 0°; C6-C7-N8-C9 164°; N8-C9-B10-O11 -85°; C9-B10-O11-H29 -175°; C9-B10-O12-C13 -18° | 7.4
5: C1-O2-C3-N4 0°; C6-C7-N8-C9 -131°; N8-C9-B10-O11 -143°; C9-B10-O11-H29 -9°; C9-B10-O12-C13 -165°; hydrogen bond O11-H···N23 2.08 Å | 7.7

COc1nncc(/N=C(\B(O)O/C=C\[Si](C)(C)C)c2ncsn2)n1:

1: C1-O2-C3-N4 2°; C6-C7-N8-C9 -142°; N8-C9-B10-O11 -140°; C9-B10-O11-H29 -8°; C9-B10-O12-C13 -179°; hydrogen bond O11-H···N23 2.09 Å | 0.0
2: C1-O2-C3-N4 1°; C6-C7-N8-C9 -135°; N8-C9-B10-O11 -52°; C9-B10-O11-H29 10°; C9-B10-O12-C13 177°; hydrogen bond O11-H···N24 1.95 Å | 2.3
3: C1-O2-C3-N4 0°; C6-C7-N8-C9 -133°; N8-C9-B10-O11 -50°; C9-B10-O11-H29 9°; C9-B10-O12-C13 179°; hydrogen bond O11-H···N24 1.96 Å | 2.3
4: C1-O2-C3-N4 -2°; C6-C7-N8-C9 -162°; N8-C9-B10-O11 -113°; C9-B10-O11-H29 -176°; C9-B10-O12-C13 -8° | 2.4
5: C1-O2-C3-N4 -4°; C6-C7-N8-C9 -79°; N8-C9-B10-O11 160°; C9-B10-O11-H29 4°; C9-B10-O12-C13 175°; hydrogen bond O11-H···N20 1.88 Å | 4.2

COc1nncc(/N=C/n2ccc(Br)n2)c1[C@](O)(Cl)S(N)(=O)=O:

1: C1-O2-C3-N4 6°; C6-C7-N8-C9 -79°; N8-C9-N10-C11 3°; C7-C16-C17-O18 159°; C16-C17-O18-H31 32° | 0.0
2: C1-O2-C3-N4 4°; C6-C7-N8-C9 50°; N8-C9-N10-C11 -1°; C7-C16-C17-O18 163°; C16-C17-O18-H31 26° | 7.0
3: C1-O2-C3-N4 -4°; C6-C7-N8-C9 -117°; N8-C9-N10-C11 4°; C7-C16-C17-O18 12°; C16-C17-O18-H31 156°; hydrogen bond O18-H···O23 1.91 Å | 7.5
4: C1-O2-C3-N4 7°; C6-C7-N8-C9 52°; N8-C9-N10-C11 -2°; C7-C16-C17-O18 -29°; C16-C17-O18-H31 33°; hydrogen bond O18-H···N8 1.72 Å | 15.8
5: C1-O2-C3-N4 6°; C6-C7-N8-C9 -72°; N8-C9-N10-C11 0°; C7-C16-C17-O18 150°; C16-C17-O18-H31 38° | 23.0

COc1nncc(/N=C\n2ccc(Br)n2)c1[C@](O)(Cl)S(N)(=O)=O:

1: C1-O2-C3-N4 3°; C6-C7-N8-C9 -70°; N8-C9-N10-C11 -10°; C7-C16-C17-O18 163°; C16-C17-O18-H31 28° | 0.0
2: C1-O2-C3-N4 4°; C6-C7-N8-C9 -83°; N8-C9-N10-C11 -169°; C7-C16-C17-O18 162°; C16-C17-O18-H31 28° | 1.2
3: C1-O2-C3-N4 -1°; C6-C7-N8-C9 63°; N8-C9-N10-C11 17°; C7-C16-C17-O18 -29°; C16-C17-O18-H31 26°; hydrogen bond O18-H···N8 1.74 Å | 3.1
4: C1-O2-C3-N4 -2°; C6-C7-N8-C9 99°; N8-C9-N10-C11 165°; C7-C16-C17-O18 -142°; C16-C17-O18-H31 -43° | 9.9
5: C1-O2-C3-N4 -1°; C6-C7-N8-C9 -83°; N8-C9-N10-C11 -6°; C7-C16-C17-O18 -21°; C16-C17-O18-H31 173°; hydrogen bond O18-H···O22 2.22 Å | 16.7

COc1nncc(NC(=O)N[C@H]2CCC[C@H](C)C2)n1:

1: C1-O2-C3-N4 0°; C6-C7-N8-C9 -178°; C7-N8-C9-O10 179°; N8-C9-N11-C12 180°; C9-N11-C12-C13 75°; hydrogen bond N11-H···N19 1.94 Å | 0.0
2: C1-O2-C3-N4 -180°; C6-C7-N8-C9 6°; C7-N8-C9-O10 0°; N8-C9-N11-C12 175°; C9-N11-C12-C13 160°; N11 on C12 axial; C17 on C16 equatorial | 0.1
3: C1-O2-C3-N4 -180°; C6-C7-N8-C9 2°; C7-N8-C9-O10 2°; N8-C9-N11-C12 15°; C9-N11-C12-C13 68°; N11 on C12 axial; C17 on C16 equatorial | 4.5
4: C1-O2-C3-N4 -178°; C6-C7-N8-C9 -179°; C7-N8-C9-O10 -178°; N8-C9-N11-C12 180°; C9-N11-C12-C13 167°; hydrogen bond N11-H···N19 1.96 Å | 11.9
5: C1-O2-C3-N4 0°; C6-C7-N8-C9 2°; C7-N8-C9-O10 -1°; N8-C9-N11-C12 178°; C9-N11-C12-C13 160° | 13.9

COc1nncc(NC(=O)N[C@H]2CCC[C@@H](C)C2)n1:

1: C1-O2-C3-N4 0°; C6-C7-N8-C9 -177°; C7-N8-C9-O10 175°; N8-C9-N11-C12 176°; C9-N11-C12-C13 77°; N11 on C12 axial; C17 on C16 axial; hydrogen bond N11-H···N19 1.96 Å | 0.0
2: C1-O2-C3-N4 0°; C6-C7-N8-C9 -5°; C7-N8-C9-O10 -2°; N8-C9-N11-C12 -173°; C9-N11-C12-C13 78°; N11 on C12 equatorial; C17 on C16 equatorial | 3.4
3: C1-O2-C3-N4 0°; C6-C7-N8-C9 -3°; C7-N8-C9-O10 0°; N8-C9-N11-C12 -14°; C9-N11-C12-C13 167°; N11 on C12 equatorial; C17 on C16 equatorial | 8.4
4: C1-O2-C3-N4 0°; C6-C7-N8-C9 -179°; C7-N8-C9-O10 177°; N8-C9-N11-C12 178°; C9-N11-C12-C13 159°; hydrogen bond N11-H···N19 1.95 Å | 16.2
5: C1-O2-C3-N4 180°; C6-C7-N8-C9 -8°; C7-N8-C9-O10 -2°; N8-C9-N11-C12 -177°; C9-N11-C12-C13 -65°; N11 on C12 equatorial; C17 on C16 equatorial | 19.6